A distorted molecule: calculated positions (Å) and forces (eV/Å, ±0.009); atoms in the order of the SMILES, hydrogens last

**O=C(COC(F)(F)F)/N=C/c1cccs1**

Energy above the relaxed shape: 4.66 eV

atom x y z Fx Fy Fz
O1 1.70 1.74 -0.53 -6.46 -1.51 3.51
C2 0.41 1.51 -0.09 4.50 0.94 -6.15
C3 -0.72 2.30 -0.86 8.65 7.30 7.76
O4 -0.14 3.52 -1.52 -2.12 -3.44 -0.84
C5 -0.25 3.24 -2.81 -0.29 2.57 -1.81
F6 -1.52 3.18 -3.34 0.34 0.14 1.15
F7 0.30 2.15 -3.21 0.93 -1.92 -0.01
F8 0.34 4.24 -3.45 0.23 0.56 -0.39
N9 -0.15 0.42 0.58 2.25 -1.89 -0.29
C10 0.58 -0.70 0.46 1.36 3.41 0.64
C11 0.31 -1.83 1.25 -3.65 4.81 -0.82
C12 0.93 -2.93 1.30 4.55 -8.40 -0.72
C13 0.32 -4.08 2.01 -4.16 10.33 1.05
C14 -0.73 -3.39 2.81 0.08 -2.44 -2.09
S15 -1.13 -1.79 2.15 -0.11 -1.91 1.94
H16 -1.46 1.78 -1.06 -6.49 -4.70 -3.89
H17 -1.12 2.87 0.00 -0.31 -0.47 0.11
H18 1.62 -0.64 -0.01 -1.43 -0.08 0.03
H19 1.89 -3.15 0.77 -1.03 0.60 0.32
H20 0.75 -4.91 2.27 2.41 -4.98 1.23
H21 -1.41 -3.96 3.50 0.77 1.08 -0.75